## Bond dissociation enthalpy by substituent, calculated (gas phase, 298.15 K, ±0.5 kcal/mol)

| substituent | molecule | product | bond dissociation enthalpy (kcal/mol) |
| --- | --- | --- | --- |
| hydroxy | COCOCO | [CH2]OC + [O]CO | 87.9 |
| 2-hydroxyethyl | COCOCCCO | [CH2]OC + [O]CCCO | 89.7 |
| H | COCOC | C[O] + [CH2]OC | 88.7 |
| dihydroxyboryl | COCOCB(O)O | [CH2]OC + [O]CB(O)O | 86.7 |
| methyl | CCOCOC | CC[O] + [CH2]OC | 88.8 |
| fluoromethyl | COCOCCF | [CH2]OC + [O]CCF | 89.6 |
| 4-aminophenyl | COCOCc1ccc(N)cc1 | [CH2]OC + Nc1ccc(C[O])cc1 | 89.1 |
| isopropenyl | C=C(C)COCOC | C=C(C)C[O] + [CH2]OC | 88.9 |
| difluoromethyl | COCOCC(F)F | [CH2]OC + [O]CC(F)F | 89.6 |
| formyl | COCOCC=O | [CH2]OC + [O]CC=O | 88.8 |
| 4-nitrophenyl | COCOCc1ccc([N+](=O)[O-])cc1 | [CH2]OC + [O]Cc1ccc([N+](=O)[O-])cc1 | 89.2 |
| propynyl | CC#CCOCOC | CC#CC[O] + [CH2]OC | 89.6 |
| acetoxy | COCOCOC(C)=O | [CH2]OC + CC(=O)OC[O] | 86.7 |
| 4-cyanophenyl | COCOCc1ccc(C#N)cc1 | [CH2]OC + N#Cc1ccc(C[O])cc1 | 89.0 |
| bromo | COCOCBr | [CH2]OC + [O]CBr | 88.8 |
| propargyl | C#CCCOCOC | C#CCC[O] + [CH2]OC | 88.7 |
| cyano | COCOCC#N | [CH2]OC + N#CC[O] | 91.3 |
| carbamoyl | COCOCC(N)=O | [CH2]OC + NC(=O)C[O] | 88.3 |
| vinyl | C=CCOCOC | C=CC[O] + [CH2]OC | 89.0 |
| hydroxymethyl | COCOCCO | [CH2]OC + [O]CCO | 89.9 |
| 4-pyridyl | COCOCc1ccncc1 | [CH2]OC + [O]Cc1ccncc1 | 89.0 |
| isopropyl | COCOCC(C)C | [CH2]OC + CC(C)C[O] | 88.7 |
| trifluoromethoxy | COCOCOC(F)(F)F | [CH2]OC + [O]COC(F)(F)F | 87.9 |
| 2-furyl | COCOCc1ccco1 | [CH2]OC + [O]Cc1ccco1 | 89.7 |
| acetyl | COCOCC(C)=O | [CH2]OC + CC(=O)C[O] | 87.8 |
| dimethylphosphino | COCOCP(C)C | [CH2]OC + CP(C)C[O] | 81.4 |
| cyclopropyl | COCOCC1CC1 | [CH2]OC + [O]CC1CC1 | 88.3 |
| 4-methylphenyl | COCOCc1ccc(C)cc1 | [CH2]OC + Cc1ccc(C[O])cc1 | 89.0 |
| aminomethyl | COCOCCN | [CH2]OC + NCC[O] | 89.0 |
| 4-chlorophenyl | COCOCc1ccc(Cl)cc1 | [CH2]OC + [O]Cc1ccc(Cl)cc1 | 89.1 |
| acetamido | COCOCNC(C)=O | [CH2]OC + CC(=O)NC[O] | 89.1 |
| carboxy | COCOCC(=O)O | [CH2]OC + [O]CC(=O)O | 90.1 |
| phenoxy | COCOCOc1ccccc1 | [CH2]OC + [O]COc1ccccc1 | 87.9 |
| chloromethyl | COCOCCCl | [CH2]OC + [O]CCCl | 88.9 |
| methoxycarbonyl | COCOCC(=O)OC | [CH2]OC + COC(=O)C[O] | 90.6 |
| amino | COCOCN | [CH2]OC + NC[O] | 88.3 |
| 4-fluorophenyl | COCOCc1ccc(F)cc1 | [CH2]OC + [O]Cc1ccc(F)cc1 | 89.2 |
| 4-(trifluoromethyl)phenyl | COCOCc1ccc(C(F)(F)F)cc1 | [CH2]OC + [O]Cc1ccc(C(F)(F)F)cc1 | 89.0 |
| cyclobutyl | COCOCC1CCC1 | [CH2]OC + [O]CC1CCC1 | 88.4 |
| fluoro | COCOCF | [CH2]OC + [O]CF | 86.6 |

| substituent | molecule | product | bond dissociation enthalpy (kcal/mol) |
| --- | --- | --- | --- |
| methoxy | COC(F)CP(C)C | CO[CH]F + [CH2]P(C)C | 88.0 |
| silyl | CP(C)CC(F)[SiH3] | [CH2]P(C)C + F[CH][SiH3] | 80.4 |
| formyl | CP(C)CC(F)C=O | [CH2]P(C)C + O=C[CH]F | 76.7 |
| acetoxy | CC(=O)OC(F)CP(C)C | CC(=O)O[CH]F + [CH2]P(C)C | 90.0 |
| vinyl | C=CC(F)CP(C)C | C=C[CH]F + [CH2]P(C)C | 71.0 |
| chloromethyl | CP(C)CC(F)CCl | [CH2]P(C)C + F[CH]CCl | 85.5 |
| H | CP(C)CCF | [CH2]P(C)C + [CH2]F | 86.3 |

| substituent | molecule | product | bond dissociation enthalpy (kcal/mol) |
| --- | --- | --- | --- |
| 4-pyridyl | NC(Cc1ccco1)c1ccncc1 | N[CH]c1ccncc1 + [CH2]c1ccco1 | 56.6 |
| cyanomethyl | N#CCC(N)Cc1ccco1 | N#CC[CH]N + [CH2]c1ccco1 | 69.3 |
| benzyl | NC(Cc1ccccc1)Cc1ccco1 | N[CH]Cc1ccccc1 + [CH2]c1ccco1 | 68.9 |
| dimethylamino | CN(C)C(N)Cc1ccco1 | CN(C)[CH]N + [CH2]c1ccco1 | 67.9 |
| hydroxy | NC(O)Cc1ccco1 | N[CH]O + [CH2]c1ccco1 | 73.1 |
| H | NCCc1ccco1 | [CH2]N + [CH2]c1ccco1 | 68.0 |